Computed reaction thermochemistry (isolated molecules, 298.15 K, machine-learned potential, ±0.6 kcal/mol)

reaction: reaction enthalpy (kcal/mol), ΔG (kcal/mol), log10 K
Cn1nnc(C(=O)F)n1 + ClCl -> O=C(F)c1nnn(CCl)n1 + Cl: -23.1, -22.2, 16.3
Cn1nnc(C(=O)F)n1 + C -> Cc1nnn(C)n1 + O=CF: 0.3, -2.1, 1.5